**Calculated bonds broken and formed (gas phase, 298.15 K, bond dissociation enthalpies in kJ/mol, ±2 kJ/mol)**

C1OC1N1CC1 + CCl -> C + ClC1(N2CC2)CO1: ΔH -34 kJ/mol
  broken: H-C in C1OC1N1CC1 419, C-Cl in CCl 350
  formed: H-C in C 438, C-Cl in ClC1(N2CC2)CO1 365

C=C(C)C1CN1S(C)=O + CCl -> C + C=C(CCl)C1CN1S(C)=O: ΔH -12 kJ/mol
  broken: H-C in C=C(C)C1CN1S(C)=O 370, C-Cl in CCl 350
  formed: H-C in C 438, C-Cl in C=C(CCl)C1CN1S(C)=O 294